Tautomeric equilibria (calculated, isolated molecules, 298.15 K, ±0.03 eV)

tautomer A,tautomer B,ΔH (A to B) (eV),ΔG (A to B) (eV)
CCC(=O)Nc1cccc(C(=O)OC)c1,CC=C(O)Nc1cccc(C(=O)OC)c1,1.026,1.034
CCC(=O)Nc1cccc(C(=O)OC)c1,CCC(O)=Nc1cccc(C(=O)OC)c1,0.460,0.481
Cc1cc(C(N)=O)oc1Cc1ccccc1,CC1=CC(C(=N)O)OC1=Cc1ccccc1,0.926,0.961
Cc1cc(C(N)=O)oc1Cc1ccccc1,CC1=CC(C(N)=O)OC1=Cc1ccccc1,0.366,0.389
Cc1cc(C(N)=O)oc1Cc1ccccc1,Cc1cc(=C(N)O)oc1=Cc1ccccc1,1.203,1.223
Cc1cc(C(N)=O)oc1Cc1ccccc1,Cc1cc(C(=N)O)oc1Cc1ccccc1,0.513,0.536
C=NC(=O)Cc1ccc(Cl)cc1,C=NC(O)=Cc1ccc(Cl)cc1,0.415,0.452
CN(C)CC(=O)OCBr,CN(C)C=C(O)OCBr,0.864,0.868
CC(=O)OC(CC#N)N(C)C,C=C(O)OC(CC#N)N(C)C,1.155,1.196
CC#Cc1cccc(NC(C)=O)c1,CC#Cc1cccc(N=C(C)O)c1,0.423,0.445
CC#Cc1cccc(NC(C)=O)c1,C=C(O)Nc1cccc(C#CC)c1,1.045,1.075